# Calculated conformers (gas phase, atoms numbered as in the SMILES, hydrogens last, ±0.4 kJ/mol)

## FC(F)(F)c1ccc(C2CC2)cc1

conformer,shape,energy above the lowest (kJ/mol)
1,F1-C2-C5-C6 151°; C7-C8-C9-C10 -145°,0.0
2,F1-C2-C5-C6 151°; C7-C8-C9-C10 -55°,4.8

## CC(=O)CS(=O)(=O)NCS(C)(=O)=O

conformer,shape,energy above the lowest (kJ/mol)
1,C1-C2-C4-S5 -100°; C2-C4-S5-O6 -175°; C4-S5-N8-C9 -68°; S5-N8-C9-S10 -143°; N8-C9-S10-C11 64°,0.0
2,C1-C2-C4-S5 -101°; C2-C4-S5-O6 -176°; C4-S5-N8-C9 -70°; S5-N8-C9-S10 -138°; N8-C9-S10-C11 63°,0.0
3,C1-C2-C4-S5 -99°; C2-C4-S5-O6 180°; C4-S5-N8-C9 94°; S5-N8-C9-S10 112°; N8-C9-S10-C11 -69°,0.2
4,C1-C2-C4-S5 94°; C2-C4-S5-O6 -47°; C4-S5-N8-C9 -102°; S5-N8-C9-S10 168°; N8-C9-S10-C11 -71°,2.5
5,C1-C2-C4-S5 163°; C2-C4-S5-O6 -54°; C4-S5-N8-C9 -105°; S5-N8-C9-S10 -103°; N8-C9-S10-C11 71°,3.0